Dissociation curves of C[S@@](=O)CC=O and c1ccncc1, C···N, calculated (gas phase, molecules kept rigid in the shapes that they have in contact, zero with the same shapes far apart, ±0.1 kcal/mol)

distance (Å)  interaction energy (kcal/mol)
2.93          -3.5
3.13          -6.3
3.33          -6.9
3.53          -6.6
3.73          -5.8
4.03          -4.5
4.33          -3.4
4.83          -2.2
5.33          -1.4
6.33          -0.6
7.33          -0.3
9.33          -0.1